Conformers of CC(=O)Nc1cc2cccc(C(C)=O)c2[nH]1, computed (gas phase, atoms numbered as in the SMILES, hydrogens last, ±0.4 kJ/mol)

conformer,shape,relative energy (kJ/mol)
1,C1-C2-N4-C5 -179°; C2-N4-C5-C6 -180°; C10-C11-C12-C13 0°; hydrogen bond N16-H···O3 2.10 Å; hydrogen bond N16-H···O14 2.19 Å,0.00
2,C1-C2-N4-C5 178°; C2-N4-C5-C6 1°; C10-C11-C12-C13 0°; hydrogen bond N16-H···O14 2.09 Å,8.73
3,C1-C2-N4-C5 -179°; C2-N4-C5-C6 179°; C10-C11-C12-C13 180°; hydrogen bond N16-H···O3 1.98 Å,15.93
4,C1-C2-N4-C5 0°; C2-N4-C5-C6 0°; C10-C11-C12-C13 0°; hydrogen bond N16-H···O14 2.09 Å,16.31